Heats of reaction (calculated, gas phase, 298.15 K, ±4 kJ/mol)

reaction	heat of reaction (kJ/mol)
ethane (CC) + CS(=O)(=O)OCc1ccc(C#N)cc1 -> CC(OS(C)(=O)=O)c1ccc(C#N)cc1 + methane (C)	-33.1
CC(OS(C)(=O)=O)c1ccc(C#N)cc1Cl + hydrogen chloride (Cl) -> CC(OS(C)(=O)=O)c1ccc(C#N)cc1 + chlorine (ClCl)	114.2
CC(OS(C)(=O)=O)c1ccc(C(N)=O)cc1 -> CC(OS(C)(=O)=O)c1ccc(C#N)cc1 + water (O)	75.4
CC(OS(C)(=O)=O)c1ccc(C#N)c([N+](=O)[O-])c1 + water (O) -> CC(OS(C)(=O)=O)c1ccc(C#N)cc1 + nitric acid (O[N+](=O)[O-])	93.9
CC(OS(=O)(=O)CCl)c1ccc(C#N)cc1 + hydrogen chloride (Cl) -> CC(OS(C)(=O)=O)c1ccc(C#N)cc1 + chlorine (ClCl)	92.9
CS(=O)(=O)OC(CCl)c1ccc(C#N)cc1 + hydrogen chloride (Cl) -> CC(OS(C)(=O)=O)c1ccc(C#N)cc1 + chlorine (ClCl)	104.0
CC(OS(C)(=O)=O)c1ccc(C#N)c(Cl)c1 + hydrogen chloride (Cl) -> CC(OS(C)(=O)=O)c1ccc(C#N)cc1 + chlorine (ClCl)	109.5
CC(O)c1ccc(C#N)cc1 + CS(=O)(=O)O -> CC(OS(C)(=O)=O)c1ccc(C#N)cc1 + water (O)	-17.1
O=[N+]([O-])Cc1cccc(O)c1 + nitric acid (O[N+](=O)[O-]) -> O=[N+]([O-])Cc1cccc(O[N+](=O)[O-])c1 + water (O)	5.9
O=[N+]([O-])Oc1cccc(C(Cl)[N+](=O)[O-])c1 + hydrogen chloride (Cl) -> O=[N+]([O-])Cc1cccc(O[N+](=O)[O-])c1 + chlorine (ClCl)	99.6
NCc1cccc(O[N+](=O)[O-])c1 + 2 water (O) -> O=[N+]([O-])Cc1cccc(O[N+](=O)[O-])c1 + 3 hydrogen ([H][H])	440.1
O=[N+]([O-])Cc1cc(Cl)cc(O[N+](=O)[O-])c1 + hydrogen chloride (Cl) -> O=[N+]([O-])Cc1cccc(O[N+](=O)[O-])c1 + chlorine (ClCl)	115.7
O=[N+]([O-])Cc1cc(O[N+](=O)[O-])ccc1[N+](=O)[O-] + water (O) -> O=[N+]([O-])Cc1cccc(O[N+](=O)[O-])c1 + nitric acid (O[N+](=O)[O-])	105.6
O=[N+]([O-])Cc1cccc(O[N+](=O)[O-])c1Cl + hydrogen chloride (Cl) -> O=[N+]([O-])Cc1cccc(O[N+](=O)[O-])c1 + chlorine (ClCl)	111.9
O=[N+]([O-])Cc1cc(O[N+](=O)[O-])cc([N+](=O)[O-])c1 + water (O) -> O=[N+]([O-])Cc1cccc(O[N+](=O)[O-])c1 + nitric acid (O[N+](=O)[O-])	112.7
nitromethane (C[N+](=O)[O-]) + Cc1cccc(O[N+](=O)[O-])c1 -> O=[N+]([O-])Cc1cccc(O[N+](=O)[O-])c1 + methane (C)	-6.8
CCCC(CC(=O)OC)C(=O)O + methanol (CO) -> CCCC(CC(=O)OC)C(=O)OC + water (O)	-26.3
CCCC(CC(=O)O)C(=O)OC + methanol (CO) -> CCCC(CC(=O)OC)C(=O)OC + water (O)	-20.3
CCCC(CC)C(=O)OC + methyl formate (COC=O) -> CCCC(CC(=O)OC)C(=O)OC + methane (C)	-40.2
CCCC(CC(=O)OCCl)C(=O)OC + hydrogen chloride (Cl) -> CCCC(CC(=O)OC)C(=O)OC + chlorine (ClCl)	112.9
CCCCCC(=O)OC + methyl acetate (COC(C)=O) -> CCCC(CC(=O)OC)C(=O)OC + methane (C)	-17.0
COC(=O)CC(CCCCl)C(=O)OC + hydrogen chloride (Cl) -> CCCC(CC(=O)OC)C(=O)OC + chlorine (ClCl)	118.1
O=C(O)c1cc(Cc2ccccc2)oc1C(=O)O + water (O) -> O=Cc1cc(Cc2ccccc2)oc1C(=O)O + hydrogen peroxide (OO)	366.2
O=Cc1c(C(=O)O)oc(Cc2ccccc2)c1Cl + hydrogen chloride (Cl) -> O=Cc1cc(Cc2ccccc2)oc1C(=O)O + chlorine (ClCl)	105.7
O=Cc1cc(Cc2ccccc2Cl)oc1C(=O)O + hydrogen chloride (Cl) -> O=Cc1cc(Cc2ccccc2)oc1C(=O)O + chlorine (ClCl)	123.3
O=Cc1cc(Cc2cccc([N+](=O)[O-])c2)oc1C(=O)O + water (O) -> O=Cc1cc(Cc2ccccc2)oc1C(=O)O + nitric acid (O[N+](=O)[O-])	121.5
O=C(O)c1oc(Cc2ccccc2)cc1C=NO + water (O) -> O=Cc1cc(Cc2ccccc2)oc1C(=O)O + hydroxylamine (NO)	57.4
N#CC(O)c1cc(Cc2ccccc2)oc1C(=O)O -> O=Cc1cc(Cc2ccccc2)oc1C(=O)O + hydrogen cyanide (C#N)	50.3
O=Cc1cc(C(Cl)c2ccccc2)oc1C(=O)O + hydrogen chloride (Cl) -> O=Cc1cc(Cc2ccccc2)oc1C(=O)O + chlorine (ClCl)	104.6
O=C(O)c1oc(Cc2ccccc2)cc1C(O)O -> O=Cc1cc(Cc2ccccc2)oc1C(=O)O + water (O)	24.0
isobutane (CC(C)C) + COC(=O)NCC(C)C -> CC(C)CNC(=O)OCC(C)C + methane (C)	-23.6
CC(C)CNC(=O)O + CC(C)CO -> CC(C)CNC(=O)OCC(C)C + water (O)	-17.9
ethane (CC) + CCCOC(=O)NCC(C)C -> CC(C)CNC(=O)OCC(C)C + methane (C)	-19.4
CC(C)COC(=O)NC(Cl)C(C)C + hydrogen chloride (Cl) -> CC(C)CNC(=O)OCC(C)C + chlorine (ClCl)	132.4
CC(C)CN + CC(C)COC(=O)O -> CC(C)CNC(=O)OCC(C)C + water (O)	-39.8
CC(C)CNC(=O)OCC(C)(C)Cl + hydrogen chloride (Cl) -> CC(C)CNC(=O)OCC(C)C + chlorine (ClCl)	136.9